Enthalpies of isomers, calculated (isolated molecules, 298.15 K):

**C8H8F2O3 (±0.6 kcal/mol)**

isomer: relative enthalpy (kcal/mol)
C=C/C=C(/C(=O)C(=O)OC)C(F)F: 4.4
C=C/C=C(\OC(C)=O)C(=O)C(F)F: 0.0

**C20H24ClNO2 (±0.3 kcal/mol)**

C#Cc1nc(C)c(C(=O)OC)c(C=C)c1[C@H](C)[C@@H]1CCCC[C@H]1Cl: 4.9
C#Cc1nc(C)c(C(=O)OC)c(C=C)c1[C@H](C)[C@H]1CCCC[C@H]1Cl: 0.0
C#Cc1nc(C)c(C(=O)OC)c(C=C)c1[C@H](C)[C@H]1CCCC[C@@H]1Cl: 3.0
C#Cc1nc(C)c(C(=O)OC)c(C=C)c1[C@H](C)[C@@H]1CCCC[C@@H]1Cl: 0.5

**C12H15F3OSi (±0.3 kcal/mol)**

C[Si](C)(C)c1cccc(/C=C\OC(F)(F)F)c1: 0.0
C[Si](C)(C)c1cccc(/C=C/OC(F)(F)F)c1: 0.3

**C10H17F3N2O4 (±0.3 kcal/mol)**

NCN1CCCC[C@H](C(=O)OCOC(F)(F)F)[C@H]1O: 0.0
NCN1CCCC[C@H](C(=O)OCOC(F)(F)F)[C@@H]1O: 0.6

**C14H20O3 (±0.3 kcal/mol)**

O=C(O)[C@]1(C#CCCO)CCC[C@H]2CCC[C@@H]21: 1.4
O=C(O)[C@]1(C#CCCO)CCC[C@@H]2CCC[C@H]21: 0.0
O=C(O)[C@]1(C#CCCO)CCC[C@@H]2CCC[C@@H]21: 0.8
O=C(O)[C@]1(C#CCCO)CCC[C@H]2CCC[C@H]21: 1.5

**C7H9F2NS (±0.2 kcal/mol)**

C#C[C@H]1CNCS[C@@H]1C(F)F: 0.2
C#C[C@H]1CNCS[C@H]1C(F)F: 0.0